**Loss of carbon dioxide by substituent, computed (isolated molecules, 298.15 K, ±3 kJ/mol)**

{"substituent": "methylsulfonyl", "molecule": "CS(=O)(=O)C(CC#N)C(=O)O", "product": "CS(=O)(=O)CCC#N + O=C=O", "reaction_enthalpy_kj_per_mol": -45}
{"substituent": "H", "molecule": "N#CCCC(=O)O", "product": "CCC#N + O=C=O", "reaction_enthalpy_kj_per_mol": -32}
{"substituent": "ethynyl", "molecule": "C#CC(CC#N)C(=O)O", "product": "C#CCCC#N + O=C=O", "reaction_enthalpy_kj_per_mol": -44}
{"substituent": "carboxy", "molecule": "N#CCC(C(=O)O)C(=O)O", "product": "N#CCCC(=O)O + O=C=O", "reaction_enthalpy_kj_per_mol": -47}
{"substituent": "acetyl", "molecule": "CC(=O)C(CC#N)C(=O)O", "product": "CC(=O)CCC#N + O=C=O", "reaction_enthalpy_kj_per_mol": -40}
{"substituent": "aminomethyl", "molecule": "N#CCC(CN)C(=O)O", "product": "N#CCCCN + O=C=O", "reaction_enthalpy_kj_per_mol": -28}
{"substituent": "amino", "molecule": "N#CCC(N)C(=O)O", "product": "N#CCCN + O=C=O", "reaction_enthalpy_kj_per_mol": -26}